Reaction energies, computed (isolated molecules, 298.15 K, from a machine-learned potential, ±0.5 kcal/mol):

reaction	type	ΔH (kcal/mol)	Gibbs energy of reaction (kcal/mol)	log10 K
CCC(Cl)C(O)OC → CCC(Cl)C=O + CO	reverse of the addition of methanol to the carbonyl group	14.3	1.0	-0.8
CCC(Cl)C(=O)O + O → CCC(Cl)C=O + OO	reverse of the oxidation of the C(=O)-H group with hydrogen peroxide	86.4	84.8	-62.1